**Conformers, calculated (gas phase, atoms numbered as in the SMILES, hydrogens last, machine-learned potential, ±0.1 kcal/mol)**

C/C(=C/CC(=O)O)C1CC1:

conformer	shape	relative energy (kcal/mol)
1	C2-C3-C4-C5 -112°; C3-C4-C5-O6 107°; C4-C5-O7-H17 178°; C1-C2-C8-C9 -135°	0.00
2	C2-C3-C4-C5 -116°; C3-C4-C5-O6 1°; C4-C5-O7-H17 180°; C1-C2-C8-C9 -132°	0.26
3	C2-C3-C4-C5 140°; C3-C4-C5-O6 6°; C4-C5-O7-H17 -179°; C1-C2-C8-C9 -134°	0.40
4	C2-C3-C4-C5 100°; C3-C4-C5-O6 -103°; C4-C5-O7-H17 -178°; C1-C2-C8-C9 -121°	0.91

C[Si](C)(C)[C@](O)(F)Cc1cc(OC(F)(F)F)nc(S)c1N:

conformer	shape	relative energy (kcal/mol)
1	C1-Si2-C5-O6 -62°; Si2-C5-O6-H31 172°; Si2-C5-C8-C9 -174°; C5-C8-C9-C10 93°; C10-C11-O12-C13 -87°	0.00
2	C1-Si2-C5-O6 177°; Si2-C5-O6-H31 -44°; Si2-C5-C8-C9 -48°; C5-C8-C9-C10 102°; C10-C11-O12-C13 -85°; hydrogen bond N21-H···O6 1.99 Å	0.08
3	C1-Si2-C5-O6 165°; Si2-C5-O6-H31 -43°; Si2-C5-C8-C9 47°; C5-C8-C9-C10 -101°; C10-C11-O12-C13 -178°	0.25
4	C1-Si2-C5-O6 -178°; Si2-C5-O6-H31 -174°; Si2-C5-C8-C9 -170°; C5-C8-C9-C10 -91°; C10-C11-O12-C13 -175°	0.61
5	C1-Si2-C5-O6 -69°; Si2-C5-O6-H31 -51°; Si2-C5-C8-C9 173°; C5-C8-C9-C10 -93°; C10-C11-O12-C13 179°; hydrogen bond N21-H···O6 2.10 Å	0.78

C=C[C@H]1CCN(C(C)=O)C(=O)C1:

conformer	shape	relative energy (kcal/mol)
1	C1-C2-C3-C4 121°; C5-N6-C7-C8 173°	0.00
2	C1-C2-C3-C4 -121°; C5-N6-C7-C8 172°	0.25
3	C1-C2-C3-C4 119°; C5-N6-C7-C8 -177°	1.20
4	C1-C2-C3-C4 -120°; C5-N6-C7-C8 178°	1.45
5	C1-C2-C3-C4 116°; C5-N6-C7-C8 179°	1.46